## Geometry, calculated (isolated molecules, Å, at the energy minimum)

24
C8H13NO2
C -0.0913 0.1811 -2.0842
C 0.9581 -1.9752 -2.4803
H 1.9056 1.4196 1.8052
H 0.9071 2.8623 1.8854
O -2.6890 1.3072 -0.0275
H 1.9933 -1.6160 -2.4429
H 0.2450 -2.5787 -0.1635
C -0.6202 0.6288 0.9759
C -0.1205 1.0561 2.3501
H -0.9850 0.6186 -1.6477
C 1.1152 1.9099 2.3746
C -2.1274 0.7682 0.8965
H -0.2096 0.1801 -3.1662
H 0.6166 -1.9320 -3.5130
C -0.2697 -0.8314 0.8001
C 0.0299 -1.5278 -0.3171
H 0.7769 0.8056 -1.8401
H -2.6850 0.3129 1.7288
H -0.3321 -1.4189 1.7062
H -0.1791 1.2566 0.2080
H 0.9423 -3.0126 -2.1545
N 0.0739 -1.1872 -1.6459
O -0.6907 0.6937 3.3548
H 1.4356 2.0792 3.3974
SMILES: CC(=O)[C@H](C=O)/C=C\N(C)C

27
C6H16N2O2Si
H -2.6306 0.0888 -0.8014
C 0.7294 -0.4910 2.6489
N -0.1996 -0.3213 1.5159
H 1.7388 1.2848 2.6511
H 0.3753 1.3019 3.5519
C -0.3175 -2.2144 -1.1776
H 1.5041 0.1762 0.3249
H 1.0900 1.2481 -2.6206
N 1.1594 0.7316 3.2672
H -0.5842 -1.2259 1.2764
C 0.1618 1.8097 0.3599
H 1.6281 -1.0275 2.3281
H -1.0874 -2.5555 -0.4834
H -0.5557 -2.6445 -2.1520
C 0.4158 0.3169 0.3508
Si -0.2440 -0.3511 -1.3188
C 0.9455 0.1682 -2.6469
H 0.6392 -2.6320 -0.8595
H 0.5715 -0.1092 -3.6334
H -1.9144 1.4328 -1.6901
O 0.7885 2.5983 -0.2992
H -1.1541 1.3493 1.5638
C -1.9462 0.3455 -1.6112
H 0.2146 -1.1019 3.3894
H -2.3644 -0.0474 -2.5391
H 1.9183 -0.3056 -2.5107
O -0.8822 2.1754 1.1157
SMILES: C[Si](C)(C)[C@H](NCN)C(=O)O